**Bond dissociation enthalpies, calculated (gas phase, 298.15 K, ±0.02 eV)**

NCOC(=O)NCCO:

bond: radicals formed | bond dissociation enthalpy (eV)
- C-N: [NH2] + [CH2]OC(=O)NCCO | 3.941
- C-O: [CH2]N + [O]C(=O)NCCO | 3.798
- C-O: NC[O] + O=[C]NCCO | 4.301
- C-N: NCO[C]=O + [NH]CCO | 4.347
- C-N: [NH]C(=O)OCN + [CH2]CO | 4.192
- C-C: [CH2]NC(=O)OCN + [CH2]O | 3.488
- C-O: [CH2]CNC(=O)OCN + [OH] | 4.186
- N-H: [NH]COC(=O)NCCO + [H] | 4.497
- C-H: N[CH]OC(=O)NCCO + [H] | 4.237
- N-H: NCOC(=O)[N]CCO + [H] | 4.647
- C-H: NCOC(=O)N[CH]CO + [H] | 4.085
- C-H: NCOC(=O)NC[CH]O + [H] | 4.025
- O-H: NCOC(=O)NCC[O] + [H] | 4.589

NCOC(=O)NCF:

- C-N: [NH2] + [CH2]OC(=O)NCF | 3.978
- C-O: [CH2]N + [O]C(=O)NCF | 3.877
- C-O: NC[O] + O=[C]NCF | 4.377
- C-N: NCO[C]=O + [NH]CF | 4.376
- C-N: [NH]C(=O)OCN + [CH2]F | 4.396
- C-F: [CH2]NC(=O)OCN + [F] | 4.740
- N-H: [NH]COC(=O)NCF + [H] | 4.533
- C-H: N[CH]OC(=O)NCF + [H] | 4.306
- N-H: NCOC(=O)[N]CF + [H] | 4.824
- C-H: NCOC(=O)N[CH]F + [H] | 4.381